Deprotonation enthalpies of C#Cc1ccccc1C(Cc1cccc(S)n1)NN, computed (gas phase, 298.15 K, ±3 kJ/mol)

ion formed,atom,deprotonation enthalpy (kJ/mol)
C#Cc1ccccc1C(Cc1cccc([S-])n1)NN,S,1388
[C-]#Cc1ccccc1C(Cc1cccc(S)n1)NN,C,1513
C#Cc1ccccc1C(Cc1cccc(S)n1)[N-]N,N,1573
C#Cc1ccccc1C(Cc1cccc(S)n1)N[NH-],N,1590